**Computed electron affinities of radicals (gas phase, 298.15 K, machine-learned potential, ±2 kJ/mol)**

radical: anion; electron affinity (kJ/mol)
CC(C)(C)C(Br)CC[O]: CC(C)(C)C(Br)CC[O-]; 206.5